Distorted molecules, calculated positions (Å), relaxed positions (Å), forces (eV/Å, ±0.009) and work on the way back, half of force times distance (eV). Atoms in the order of the SMILES, hydrogens last

# CN(/C=C\C#N)CCC#N

atom x y z x0 y0 z0 Fx Fy Fz work
C1 -0.840 -1.123 -1.753 -0.799 -0.884 -1.750 -7.628 17.543 -2.391 1.936
N2 -0.556 -0.055 -0.688 -0.501 0.013 -0.645 2.168 1.797 2.303 0.170
C3 -1.489 0.423 0.196 -1.496 0.487 0.133 -1.696 0.199 -0.618 0.032
C4 -1.441 1.394 1.258 -1.471 1.329 1.201 -6.613 -4.505 -3.719 0.352
C5 -0.340 1.839 1.688 -0.328 1.928 1.787 14.155 7.602 7.470 0.793
N6 0.716 2.412 2.266 0.603 2.412 2.285 -7.625 -4.400 -4.432 0.389
C7 0.927 0.545 -0.441 0.886 0.372 -0.442 -2.236 -43.831 -12.671 3.844
C8 1.670 -0.570 0.593 1.558 -0.429 0.681 -4.824 9.532 3.466 1.095
C9 1.702 -1.856 0.356 1.552 -1.863 0.390 -0.498 -5.987 -1.764 0.028
N10 1.616 -2.972 0.040 1.519 -2.986 0.119 0.171 0.258 0.182 -0.003
H11 -1.959 -1.052 -1.733 -1.863 -1.101 -1.760 1.181 -1.295 -0.367 0.093
H12 -0.511 -0.314 -2.787 -0.529 -0.419 -2.700 -0.930 -3.160 2.491 0.283
H13 -0.336 -1.838 -1.711 -0.254 -1.820 -1.646 7.294 -11.245 0.860 0.226
H14 -2.530 0.082 -0.075 -2.472 0.121 -0.155 1.164 0.157 0.514 0.016
H15 -2.382 1.614 1.836 -2.418 1.563 1.661 0.991 -0.367 -0.997 0.079
H16 0.977 1.254 -0.283 0.967 1.430 -0.205 2.135 37.618 9.273 3.661
H17 1.459 0.335 -1.606 1.412 0.197 -1.379 -1.424 0.752 3.405 0.368
H18 2.493 -0.095 0.943 2.587 -0.093 0.803 3.388 0.983 0.279 0.141
H19 1.109 -0.196 1.786 1.047 -0.256 1.625 0.827 -1.652 -3.285 0.288

Sum of the work: 13.791 eV. Energy above the relaxed shape: 11.942 eV

# CC(=O)O/C=C/[C@@H]1C[C@H]1P(C)C

atom x y z x0 y0 z0 Fx Fy Fz work
C1 2.907 -2.240 -3.568 2.888 -2.266 -3.534 -0.327 -1.082 1.761 0.047
C2 1.780 -1.829 -2.603 1.795 -1.845 -2.601 1.542 0.051 -0.841 0.010
O3 0.684 -2.288 -2.547 0.690 -2.312 -2.552 -0.678 -0.369 -0.026 0.002
O4 2.229 -0.824 -1.812 2.223 -0.829 -1.805 -0.386 0.191 0.280 0.002
C5 1.289 -0.298 -0.930 1.301 -0.297 -0.921 1.147 1.053 0.634 0.010
C6 1.672 0.659 -0.064 1.688 0.635 -0.057 0.116 -0.838 -0.231 0.010
C7 0.763 1.258 0.943 0.779 1.264 0.925 -0.042 1.007 -0.347 0.006
C8 0.662 0.737 2.351 0.686 0.729 2.327 0.952 -1.738 -0.361 0.023
C9 -0.487 0.549 1.412 -0.482 0.573 1.381 -0.439 1.726 -0.059 0.021
P10 -2.005 1.569 1.631 -1.960 1.588 1.646 1.240 0.085 0.706 0.034
C11 -2.971 0.384 2.633 -2.975 0.397 2.607 -1.380 1.254 -0.864 0.022
C12 -2.746 1.364 0.008 -2.749 1.392 -0.001 -0.518 0.557 -1.205 0.014
H13 3.826 -2.436 -2.961 3.812 -2.422 -2.982 -0.720 0.328 -0.665 0.014
H14 3.068 -1.467 -4.276 3.063 -1.473 -4.258 0.279 0.704 -0.520 -0.007
H15 2.609 -3.158 -4.074 2.591 -3.174 -4.048 0.022 0.150 0.028 -0.001
H16 0.308 -0.689 -1.022 0.302 -0.692 -1.012 -0.606 -0.276 -0.054 0.002
H17 2.719 0.982 -0.062 2.721 0.960 -0.071 -0.400 -0.094 -0.067 0.001
H18 0.703 2.360 0.831 0.711 2.343 0.853 -0.148 -0.760 0.276 0.009
H19 1.239 -0.211 2.520 1.253 -0.161 2.554 -0.530 1.228 0.150 0.030
H20 0.559 1.428 3.161 0.590 1.443 3.133 0.062 0.202 0.308 -0.002
H21 -0.626 -0.413 1.009 -0.643 -0.430 1.000 -0.195 -1.162 -0.298 0.013
H22 -2.528 0.265 3.586 -2.536 0.265 3.595 0.424 -0.063 0.999 0.003
H23 -3.021 -0.557 2.130 -3.037 -0.574 2.112 -0.226 -0.741 -0.249 0.010
H24 -3.994 0.831 2.747 -3.981 0.794 2.734 0.795 -0.617 0.024 0.016
H25 -2.159 1.942 -0.767 -2.148 1.904 -0.751 -0.496 -0.822 0.814 0.019
H26 -3.747 1.840 0.032 -3.739 1.848 0.009 0.414 -0.339 -0.059 0.001
H27 -2.863 0.304 -0.269 -2.846 0.342 -0.283 0.097 0.363 -0.133 0.009

Sum of the work: 0.318 eV. Energy above the relaxed shape: 0.317 eV

# C=C[C@@H](S/C=C\c1ccc(N)cc1)[N+](=O)[O-]

atom x y z x0 y0 z0 Fx Fy Fz work
C1 -1.023 -2.592 3.994 -1.089 -2.597 4.008 -4.830 0.009 -0.631 0.155
C2 -1.576 -1.479 3.453 -1.606 -1.516 3.430 -3.427 -3.761 0.443 0.116
C3 -0.810 -0.386 3.092 -0.769 -0.329 3.097 4.194 3.674 -0.518 0.189
S4 -0.858 -0.007 1.298 -0.858 0.005 1.327 0.297 0.161 0.346 0.006
C5 0.487 1.163 1.200 0.466 1.149 1.186 -1.331 -0.957 3.202 -0.002
C6 1.170 1.434 0.134 1.110 1.464 0.052 -1.324 -0.938 -3.822 0.182
C7 0.875 0.932 -1.263 0.877 0.963 -1.301 0.944 0.281 -1.288 0.030
C8 -0.394 0.461 -1.777 -0.363 0.501 -1.754 2.012 2.348 5.135 0.137
C9 -0.553 0.062 -3.004 -0.522 0.014 -3.043 0.516 -1.420 -4.061 0.121
C10 0.520 0.045 -3.866 0.556 -0.029 -3.927 1.966 -0.867 -3.947 0.188
N11 0.356 -0.408 -5.353 0.385 -0.470 -5.238 0.045 0.868 3.349 0.166
C12 1.827 0.495 -3.504 1.794 0.455 -3.495 -4.839 -0.269 2.084 0.095
C13 1.966 0.993 -2.232 1.943 0.947 -2.209 -1.977 -0.496 1.731 0.054
N14 -1.225 0.857 3.842 -1.265 0.889 3.856 -2.670 1.976 1.309 0.094
O15 -0.365 1.610 4.359 -0.405 1.635 4.302 -1.349 -1.590 -1.171 0.040
O16 -2.493 1.052 3.921 -2.467 1.052 3.951 3.309 -0.354 -0.186 0.040
H17 -0.063 -2.589 4.323 -0.041 -2.650 4.269 2.731 -0.280 0.659 0.021
H18 -1.727 -3.454 4.224 -1.705 -3.456 4.232 1.322 1.119 -0.276 0.012
H19 -2.695 -1.407 3.193 -2.655 -1.453 3.173 1.896 -0.351 0.480 0.041
H20 0.270 -0.459 3.407 0.265 -0.448 3.407 -1.010 -0.195 -0.468 0.001
H21 0.775 1.642 2.154 0.748 1.628 2.116 -0.435 -0.317 -0.535 0.018
H22 1.829 2.222 0.238 1.929 2.166 0.158 1.719 1.241 -0.100 0.055
H23 -1.273 0.551 -1.183 -1.232 0.553 -1.114 -0.354 -0.113 0.704 0.017
H24 -1.469 -0.330 -3.351 -1.496 -0.324 -3.372 -1.010 -0.117 -0.290 0.016
H25 -0.376 -1.117 -5.376 -0.374 -1.118 -5.363 0.439 0.104 -0.151 -0.001
H26 1.250 -0.795 -5.652 1.227 -0.798 -5.682 -0.450 -0.081 0.073 0.004
H27 2.563 0.480 -4.177 2.637 0.451 -4.173 2.760 0.032 -2.417 0.097
H28 2.890 1.400 -1.917 2.909 1.319 -1.893 0.856 0.292 0.348 0.000

Sum of the work: 1.896 eV. Energy above the relaxed shape: 1.945 eV

# CS(=O)(=O)[C@H]1C=C[C@@H](CO)C=C1

atom x y z x0 y0 z0 Fx Fy Fz work
C1 -1.836 2.396 -0.757 -1.849 2.415 -0.787 3.681 3.454 -6.034 0.099
S2 0.013 2.070 -0.396 -0.155 2.023 -0.479 -13.476 -10.178 -1.318 1.426
O3 0.610 2.993 -1.076 0.660 2.985 -1.162 8.448 10.215 -5.916 0.425
O4 -0.049 1.747 0.933 0.001 1.844 0.939 1.669 -0.209 5.216 0.047
C5 0.007 0.490 -1.385 0.107 0.425 -1.299 3.206 0.436 1.011 0.190
C6 1.513 0.059 -0.927 1.501 0.022 -0.933 -2.557 3.851 -4.374 -0.043
C7 1.606 -0.992 -0.216 1.747 -0.999 -0.113 8.605 -0.201 2.371 0.729
C8 0.747 -1.856 0.406 0.690 -1.876 0.486 -7.353 -3.021 2.079 0.323
C9 0.594 -1.813 1.943 0.647 -1.749 2.021 6.499 4.678 -0.252 0.312
O10 0.143 -0.571 2.362 0.006 -0.590 2.483 -1.151 2.802 0.209 0.065
C11 -0.863 -1.591 -0.078 -0.657 -1.615 -0.108 9.556 6.834 -2.639 0.942
C12 -1.039 -0.475 -0.826 -0.927 -0.582 -0.907 -1.152 -0.671 -1.320 0.025
H13 -1.981 3.396 -0.422 -1.983 3.424 -0.403 -0.527 0.700 0.301 0.013
H14 -2.218 2.339 -2.044 -2.031 2.396 -1.859 1.762 0.379 3.709 0.519
H15 -2.400 1.719 -0.375 -2.483 1.716 -0.253 -3.452 -4.040 3.060 0.336
H16 -0.033 0.850 -2.513 0.037 0.682 -2.359 -0.229 -1.021 2.410 0.263
H17 2.321 0.772 -1.325 2.306 0.626 -1.327 -1.094 -1.579 0.897 0.123
H18 2.857 -1.126 0.158 2.773 -1.234 0.143 -3.509 -0.057 -0.927 0.157
H19 0.935 -2.891 0.239 0.966 -2.919 0.289 0.419 -0.866 -0.744 0.000
H20 1.697 -1.871 2.492 1.673 -1.822 2.400 -1.927 -0.499 -1.689 0.089
H21 0.059 -2.461 2.487 0.084 -2.588 2.428 -2.370 -3.008 0.817 0.137
H22 0.317 0.299 1.854 0.267 0.181 1.963 0.004 -2.679 0.654 0.194
H23 -1.491 -2.242 0.149 -1.450 -2.308 0.147 -5.669 -5.331 2.010 0.058
H24 -2.049 -0.315 -1.260 -1.924 -0.455 -1.308 0.616 0.009 0.471 0.027

Sum of the work: 6.455 eV. Energy above the relaxed shape: 6.783 eV